Calculated enthalpies of isomers of C10H20N2O4 (gas phase, 298.15 K, ±0.3 kcal/mol)

| isomer | relative enthalpy (kcal/mol) |
| --- | --- |
| COC(=O)[C@H]1C[C@](C)(N(C)O)C[C@@H](OC)N1 | 0.0 |
| COC(=O)[C@H]1C[C@@](C)(N(C)O)C[C@H](OC)N1 | 0.4 |
| COC(=O)[C@H]1C[C@@](C)(N(C)O)C[C@@H](OC)N1 | 0.9 |
| COC(=O)[C@H]1C[C@](C)(N(C)O)C[C@H](OC)N1 | 0.9 |